Conformers (calculated, gas phase, atoms numbered as in the SMILES, hydrogens last, ±0.1 kcal/mol)

**CO[C@](O)(Cc1ccc(N)cc1)C(=O)O**

conformer: shape, relative energy (kcal/mol)
- 1: C1-O2-C3-O4 -57°; O2-C3-O4-H19 116°; O2-C3-C5-C6 -171°; C3-C5-C6-C7 -76°; C8-C9-N10-H24 -156°; hydrogen bond O4-H···O14 2.02 Å, 0.00
- 2: C1-O2-C3-O4 -55°; O2-C3-O4-H19 123°; O2-C3-C5-C6 -58°; C3-C5-C6-C7 -103°; C8-C9-N10-H24 -26°; hydrogen bond O4-H···O14 2.01 Å, 0.11
- 3: C1-O2-C3-O4 60°; O2-C3-O4-H19 89°; O2-C3-C5-C6 -165°; C3-C5-C6-C7 106°; C8-C9-N10-H24 157°; hydrogen bond O4-H···O14 2.09 Å, 1.26
- 4: C1-O2-C3-O4 52°; O2-C3-O4-H19 133°; O2-C3-C5-C6 -59°; C3-C5-C6-C7 -92°; C8-C9-N10-H24 -26°; hydrogen bond O4-H···O14 2.13 Å; hydrogen bond O15-H···O2 1.98 Å, 1.84
- 5: C1-O2-C3-O4 -54°; O2-C3-O4-H19 111°; O2-C3-C5-C6 65°; C3-C5-C6-C7 -91°; C8-C9-N10-H24 -156°; hydrogen bond O4-H···O14 2.03 Å, 1.97

**CO[C@](O)(Cc1ccc([N+](=O)[O-])cc1)C(F)(F)F**

- 1: C1-O2-C3-O4 -52°; O2-C3-O4-H22 -72°; O2-C3-C5-C6 68°; C3-C5-C6-C7 96°; C8-C9-N10-O11 1°, 0.00
- 2: C1-O2-C3-O4 53°; O2-C3-O4-H22 61°; O2-C3-C5-C6 -61°; C3-C5-C6-C7 -108°; C8-C9-N10-O11 180°, 1.18
- 3: C1-O2-C3-O4 66°; O2-C3-O4-H22 56°; O2-C3-C5-C6 -171°; C3-C5-C6-C7 107°; C8-C9-N10-O11 180°, 1.32
- 4: C1-O2-C3-O4 -46°; O2-C3-O4-H22 77°; O2-C3-C5-C6 62°; C3-C5-C6-C7 -92°; C8-C9-N10-O11 0°, 1.44
- 5: C1-O2-C3-O4 27°; O2-C3-O4-H22 65°; O2-C3-C5-C6 60°; C3-C5-C6-C7 -97°; C8-C9-N10-O11 -180°, 1.52

**CO[C@](O)(Cc1ccc([N+](=O)[O-])cc1)P(C)C**

- 1: C1-O2-C3-O4 63°; O2-C3-O4-H21 61°; O2-C3-C5-C6 -168°; C3-C5-C6-C7 102°; C8-C9-N10-O11 -1°, 0.00
- 2: C1-O2-C3-O4 -65°; O2-C3-O4-H21 -62°; O2-C3-C5-C6 61°; C3-C5-C6-C7 93°; C8-C9-N10-O11 1°, 0.64
- 3: C1-O2-C3-O4 -50°; O2-C3-O4-H21 83°; O2-C3-C5-C6 59°; C3-C5-C6-C7 -90°; C8-C9-N10-O11 1°, 0.84
- 4: C1-O2-C3-O4 53°; O2-C3-O4-H21 68°; O2-C3-C5-C6 -62°; C3-C5-C6-C7 56°; C8-C9-N10-O11 -179°, 1.03
- 5: C1-O2-C3-O4 -53°; O2-C3-O4-H21 86°; O2-C3-C5-C6 -62°; C3-C5-C6-C7 -120°; C8-C9-N10-O11 -179°, 1.50